Conformers (calculated, gas phase, atoms numbered as in the SMILES, hydrogens last, from a machine-learned potential, ±0.1 kcal/mol)

COc1ccc([C@@H]2C=C[C@@H](F)C=C2)cc1:

conformer	shape	relative energy (kcal/mol)
1	C1-O2-C3-C4 0°; C5-C6-C7-C8 -117°	0.00
2	C1-O2-C3-C4 180°; C5-C6-C7-C8 -117°	0.12

C=C[C@H](N/C=C/C(F)F)C1CCC1:

conformer	shape	relative energy (kcal/mol)
1	C1-C2-C3-N4 -134°; C2-C3-N4-C5 80°; C3-N4-C5-C6 -14°; C5-C6-C7-F8 -122°; C2-C3-C10-C11 -67°	0.00
2	C1-C2-C3-N4 -123°; C2-C3-N4-C5 70°; C3-N4-C5-C6 9°; C5-C6-C7-F8 -120°; C2-C3-C10-C11 -69°	0.06
3	C1-C2-C3-N4 -120°; C2-C3-N4-C5 65°; C3-N4-C5-C6 -156°; C5-C6-C7-F8 120°; C2-C3-C10-C11 -66°	0.57
4	C1-C2-C3-N4 0°; C2-C3-N4-C5 77°; C3-N4-C5-C6 -157°; C5-C6-C7-F8 120°; C2-C3-C10-C11 179°	0.65
5	C1-C2-C3-N4 126°; C2-C3-N4-C5 -63°; C3-N4-C5-C6 -150°; C5-C6-C7-F8 120°; C2-C3-C10-C11 -72°	0.88

C=C[C@H](N/C=C\C(F)F)C1CCC1:

conformer	shape	relative energy (kcal/mol)
1	C1-C2-C3-N4 -127°; C2-C3-N4-C5 63°; C3-N4-C5-C6 157°; C5-C6-C7-F8 -43°; C2-C3-C10-C11 -174°	0.00
2	C1-C2-C3-N4 2°; C2-C3-N4-C5 75°; C3-N4-C5-C6 -160°; C5-C6-C7-F8 142°; C2-C3-C10-C11 -168°	0.12
3	C1-C2-C3-N4 -7°; C2-C3-N4-C5 152°; C3-N4-C5-C6 158°; C5-C6-C7-F8 78°; C2-C3-C10-C11 -64°	0.32
4	C1-C2-C3-N4 10°; C2-C3-N4-C5 75°; C3-N4-C5-C6 160°; C5-C6-C7-F8 -42°; C2-C3-C10-C11 -66°	0.67
5	C1-C2-C3-N4 -5°; C2-C3-N4-C5 147°; C3-N4-C5-C6 162°; C5-C6-C7-F8 -18°; C2-C3-C10-C11 176°	0.92